Enthalpies of isomers (calculated, isolated molecules, 298.15 K):

C11H16O (±0.9 kJ/mol)

isomer                 enthalpy above the lowest of these (kJ/mol)
C=CC/C=C/OCC(=C)C1CC1  0.4
C=CC/C=C\OCC(=C)C1CC1  0.0

C5H9NO3 (±1.7 kJ/mol)

isomer                        enthalpy above the lowest of these (kJ/mol)
N/C=C\[C@@H](O)CC(=O)O        0.0
COC(=O)/C=C\[C@@H](N)O        49.1
CC/C=C/[C@@H](O)[N+](=O)[O-]  315.9

C14H17NO3 (±3 kJ/mol)

isomer                                           enthalpy above the lowest of these (kJ/mol)
O=C(Oc1ccccc1)[C@@]12CCCC[C@@H]1NCO2             130.2
COC(=O)c1cc(C)c(C(N)=O)c2c1CCCC2                 0.0
C#C[C@@H](OC)[C@H](C#CC#CNO)[C@H]1C[C@@H](CO)C1  924.8